Proton affinities of CC(C[N+](=O)[O-])C(N)=O (computed, isolated molecules, 298.15 K, ±0.02 eV)

ion formed	atom	proton affinity (eV)
CC(C[N+](=O)[O-])C(N)=[OH+]	O	9.055